Computed interaction energies of CCO (ethanol) and O=c1cccc[nH]1 (2-pyridone), H···O (isolated molecules, molecules kept rigid in the shapes that they have in contact, zero with the same shapes far apart, ±0.4 kJ/mol)

{"distance_angstrom": 1.44, "energy_kj_per_mol": -23}
{"distance_angstrom": 1.64, "energy_kj_per_mol": -49}
{"distance_angstrom": 1.84, "energy_kj_per_mol": -55}
{"distance_angstrom": 2.04, "energy_kj_per_mol": -51}
{"distance_angstrom": 2.24, "energy_kj_per_mol": -45}
{"distance_angstrom": 2.54, "energy_kj_per_mol": -34}
{"distance_angstrom": 2.84, "energy_kj_per_mol": -25}
{"distance_angstrom": 3.34, "energy_kj_per_mol": -14}
{"distance_angstrom": 3.84, "energy_kj_per_mol": -9}
{"distance_angstrom": 4.84, "energy_kj_per_mol": -4}
{"distance_angstrom": 5.84, "energy_kj_per_mol": -2}
{"distance_angstrom": 7.84, "energy_kj_per_mol": -1}